**Computed conformers (isolated molecules, atoms numbered as in the SMILES, hydrogens last, from a machine-learned potential, ±0.1 kcal/mol)**

**CC(C)(C)[C@@H]1CC[C@H]2CCCC[C@H]21**

| conformer | shape | energy above the lowest (kcal/mol) |
| --- | --- | --- |
| 1 | C1-C2-C5-C6 -173°; C7 on C8 axial; C5 on C13 equatorial | 0.00 |
| 2 | C1-C2-C5-C6 -66°; C7 on C8 equatorial; C5 on C13 axial | 0.81 |
| 3 | C1-C2-C5-C6 -177° | 2.57 |
| 4 | C1-C2-C5-C6 -66° | 3.98 |

**P/C=C/S**

| conformer | shape | energy above the lowest (kcal/mol) |
| --- | --- | --- |
| 1 | H5-P1-C2-C3 107°; C2-C3-S4-H9 0° | 0.00 |
| 2 | H5-P1-C2-C3 -110°; C2-C3-S4-H9 -157° | 0.15 |

**P/C=C\S**

| conformer | shape | energy above the lowest (kcal/mol) |
| --- | --- | --- |
| 1 | H5-P1-C2-C3 168°; C2-C3-S4-H9 12° | 0.00 |
| 2 | H5-P1-C2-C3 -36°; C2-C3-S4-H9 176° | 0.03 |
| 3 | H5-P1-C2-C3 48°; C2-C3-S4-H9 -1° | 0.15 |

**CN[C@@H](C)[C@@]1(C(F)(F)F)CCN[C@]1(OC)N(C)CCCO**

| conformer | shape | energy above the lowest (kcal/mol) |
| --- | --- | --- |
| 1 | C1-N2-C3-C4 74°; N2-C3-C5-C6 -174°; C3-C5-C6-F7 -54°; N12-C13-O14-C15 -54°; N12-C13-N16-C17 163°; hydrogen bond N2-H···N12 2.14 Å | 0.00 |
| 2 | C1-N2-C3-C4 69°; N2-C3-C5-C6 -158°; C3-C5-C6-F7 -173°; N12-C13-O14-C15 -52°; N12-C13-N16-C17 -36°; hydrogen bond N2-H···O14 1.95 Å | 0.60 |
| 3 | C1-N2-C3-C4 75°; N2-C3-C5-C6 -86°; C3-C5-C6-F7 48°; N12-C13-O14-C15 -44°; N12-C13-N16-C17 -50° | 3.27 |
| 4 | C1-N2-C3-C4 -51°; N2-C3-C5-C6 -104°; C3-C5-C6-F7 52°; N12-C13-O14-C15 -52°; N12-C13-N16-C17 -38° | 4.35 |
| 5 | C1-N2-C3-C4 71°; N2-C3-C5-C6 -73°; C3-C5-C6-F7 56°; N12-C13-O14-C15 -18°; N12-C13-N16-C17 80° | 5.23 |